## Electron affinities of radicals, calculated (gas phase, 298.15 K, from a machine-learned potential, ±2 kJ/mol)

| radical | anion | electron affinity (kJ/mol) |
| --- | --- | --- |
| [CH2]C(=O)C=CSC(C=C)C=O | C=CC(C=O)SC=CC([CH2-])=O | 219.2 |
| C=C[C](C=O)SC=CC(C)=O | C=C[C-](C=O)SC=CC(C)=O | 263.9 |